**Conformers, calculated (gas phase, atoms numbered as in the SMILES, hydrogens last, machine-learned potential, ±0.1 kcal/mol)**

**c1ccc2c(CS[C@@H]3CC[C@H]4CCCCCN[C@H]43)cccc2c1**

conformer: shape, energy above the lowest (kcal/mol)
1: C4-C5-C6-S7 64°; C5-C6-S7-C8 58°; C6-S7-C8-C9 50°, 0.00
2: C4-C5-C6-S7 70°; C5-C6-S7-C8 52°; C6-S7-C8-C9 -90°, 0.46
3: C4-C5-C6-S7 103°; C5-C6-S7-C8 -60°; C6-S7-C8-C9 -90°, 1.38
4: C4-C5-C6-S7 -63°; C5-C6-S7-C8 -58°; C6-S7-C8-C9 75°, 1.67

**c1ccc2c(Cc3cnccc3COc3ncc[nH]3)cccc2c1**

1: C4-C5-C6-C7 174°; C5-C6-C7-C8 91°; C11-C12-C13-O14 -114°; C12-C13-O14-C15 -129°; C13-O14-C15-N16 -6°, 0.00
2: C4-C5-C6-C7 61°; C5-C6-C7-C8 -130°; C11-C12-C13-O14 92°; C12-C13-O14-C15 170°; C13-O14-C15-N16 4°, 1.62
3: C4-C5-C6-C7 154°; C5-C6-C7-C8 123°; C11-C12-C13-O14 146°; C12-C13-O14-C15 172°; C13-O14-C15-N16 17°, 1.83
4: C4-C5-C6-C7 168°; C5-C6-C7-C8 109°; C11-C12-C13-O14 52°; C12-C13-O14-C15 75°; C13-O14-C15-N16 9°, 2.15
5: C4-C5-C6-C7 -60°; C5-C6-C7-C8 128°; C11-C12-C13-O14 25°; C12-C13-O14-C15 78°; C13-O14-C15-N16 5°, 3.34

**c1ccc2c(Cc3cnncn3)ccnc2c1**

1: C4-C5-C6-C7 69°; C5-C6-C7-C8 52°, 0.00
2: C4-C5-C6-C7 -83°; C5-C6-C7-C8 112°, 1.14
3: C4-C5-C6-C7 178°; C5-C6-C7-C8 -88°, 1.25
4: C4-C5-C6-C7 -95°; C5-C6-C7-C8 89°, 1.28

**c1ccc2c(Cc3ncsn3)cccc2c1**

1: C4-C5-C6-C7 75°; C5-C6-C7-N8 65°, 0.00
2: C4-C5-C6-C7 82°; C5-C6-C7-N8 -93°, 0.69